# Effects of one substituent, calculated (isolated molecules, 298.15 K, machine-learned potential, ±0.02 eV)

## Bond dissociation enthalpy

substituent: molecule, product, bond dissociation enthalpy (eV)
- acetamido: CC(=O)NCNc1cccc(C#N)c1, CC(=O)NCNc1[c]ccc(C#N)c1 + [H], 4.854
- amino: N#Cc1cccc(NCN)c1, N#Cc1cc[c]c(NCN)c1 + [H], 4.873
- trifluoromethyl: N#Cc1cccc(NCC(F)(F)F)c1, N#Cc1cc[c]c(NCC(F)(F)F)c1 + [H], 4.879
- mercapto: N#Cc1cccc(NCS)c1, N#Cc1cc[c]c(NCS)c1 + [H], 4.882
- benzyl: N#Cc1cccc(NCCc2ccccc2)c1, N#Cc1cc[c]c(NCCc2ccccc2)c1 + [H], 4.883
- methylsulfonyl: CS(=O)(=O)CNc1cccc(C#N)c1, CS(=O)(=O)CNc1[c]ccc(C#N)c1 + [H], 4.883
- methylthio: CSCNc1cccc(C#N)c1, CSCNc1[c]ccc(C#N)c1 + [H], 4.886
- isopropyl: CC(C)CNc1cccc(C#N)c1, CC(C)CNc1[c]ccc(C#N)c1 + [H], 4.894
- hydroxymethyl: N#Cc1cccc(NCCO)c1, N#Cc1cc[c]c(NCCO)c1 + [H], 4.902
- vinyl: C=CCNc1cccc(C#N)c1, C=CCNc1[c]ccc(C#N)c1 + [H], 4.902
- ethynyl: C#CCNc1cccc(C#N)c1, C#CCNc1[c]ccc(C#N)c1 + [H], 4.903
- carboxy: N#Cc1cccc(NCC(=O)O)c1, N#Cc1cc[c]c(NCC(=O)O)c1 + [H], 4.905
- acetoxy: CC(=O)OCNc1cccc(C#N)c1, CC(=O)OCNc1[c]ccc(C#N)c1 + [H], 4.908
- chloro: N#Cc1cccc(NCCl)c1, N#Cc1cc[c]c(NCCl)c1 + [H], 4.909
- bromo: N#Cc1cccc(NCBr)c1, N#Cc1cc[c]c(NCBr)c1 + [H], 4.912
- fluoro: N#Cc1cccc(NCF)c1, N#Cc1cc[c]c(NCF)c1 + [H], 4.913
- formyl: N#Cc1cccc(NCC=O)c1, N#Cc1cc[c]c(NCC=O)c1 + [H], 4.918
- methoxy: COCNc1cccc(C#N)c1, COCNc1[c]ccc(C#N)c1 + [H], 4.920
- methoxycarbonyl: COC(=O)CNc1cccc(C#N)c1, COC(=O)CNc1[c]ccc(C#N)c1 + [H], 4.920
- carbamoyl: N#Cc1cccc(NCC(N)=O)c1, N#Cc1cc[c]c(NCC(N)=O)c1 + [H], 4.933

- dimethylamino: CN(C)c1ccc(N)nc1, CN(C)c1[c]cc(N)nc1 + [H], 4.802
- tert-butyl: CC(C)(C)c1ccc(N)nc1, CC(C)(C)c1[c]cc(N)nc1 + [H], 4.807
- carbamoyl: NC(=O)c1ccc(N)nc1, NC(=O)c1[c]cc(N)nc1 + [H], 4.816
- methyl: Cc1ccc(N)nc1, Cc1[c]cc(N)nc1 + [H], 4.847
- H: 2-aminopyridine (Nc1ccccn1), Nc1c[c]ccn1 + [H], 4.856
- phenyl: Nc1ccc(-c2ccccc2)cn1, Nc1c[c]c(-c2ccccc2)cn1 + [H], 4.860
- amino: Nc1ccc(N)nc1, Nc1[c]cc(N)nc1 + [H], 4.880
- methoxy: COc1ccc(N)nc1, COc1[c]cc(N)nc1 + [H], 4.882
- hydroxymethyl: Nc1ccc(CO)cn1, Nc1c[c]c(CO)cn1 + [H], 4.886
- methylthio: CSc1ccc(N)nc1, CSc1[c]cc(N)nc1 + [H], 4.887
- mercapto: Nc1ccc(S)cn1, Nc1c[c]c(S)cn1 + [H], 4.896
- acetamido: CC(=O)Nc1ccc(N)nc1, CC(=O)Nc1[c]cc(N)nc1 + [H], 4.905
- hydroxy: Nc1ccc(O)cn1, Nc1c[c]c(O)cn1 + [H], 4.908
- methoxycarbonyl: COC(=O)c1ccc(N)nc1, COC(=O)c1[c]cc(N)nc1 + [H], 4.923
- trifluoromethyl: Nc1ccc(C(F)(F)F)cn1, Nc1c[c]c(C(F)(F)F)cn1 + [H], 4.923
- chloro: Nc1ccc(Cl)cn1, Nc1c[c]c(Cl)cn1 + [H], 4.938
- methylsulfonyl: CS(=O)(=O)c1ccc(N)nc1, CS(=O)(=O)c1[c]cc(N)nc1 + [H], 4.942
- carboxy: Nc1ccc(C(=O)O)cn1, Nc1c[c]c(C(=O)O)cn1 + [H], 4.965
- fluoro: Nc1ccc(F)cn1, Nc1c[c]c(F)cn1 + [H], 4.968
- nitro: Nc1ccc([N+](=O)[O-])cn1, Nc1c[c]c([N+](=O)[O-])cn1 + [H], 4.999

## Deprotonation enthalpy

substituent: molecule, product, deprotonation enthalpy (eV)
- methylsulfonyl: CCc1ccc(S(C)(=O)=O)[nH]1, CCc1ccc(S(C)(=O)=O)[n-]1, 14.670
- trifluoromethyl: CCc1ccc(C(F)(F)F)[nH]1, CCc1ccc(C(F)(F)F)[n-]1, 14.865
- formyl: CCc1ccc(C=O)[nH]1, CCc1ccc(C=O)[n-]1, 14.956
- bromo: CCc1ccc(Br)[nH]1, CCc1ccc(Br)[n-]1, 14.994
- fluoro: CCc1ccc(F)[nH]1, CCc1ccc(F)[n-]1, 15.066
- acetamido: CCc1ccc(NC(C)=O)[nH]1, CCc1ccc(NC(C)=O)[n-]1, 15.114
- methylthio: CCc1ccc(SC)[nH]1, CCc1ccc(SC)[n-]1, 15.118
- ethynyl: C#Cc1ccc(CC)[nH]1, C#Cc1ccc(CC)[n-]1, 15.162
- hydroxymethyl: CCc1ccc(CO)[nH]1, CCc1ccc(CO)[n-]1, 15.198
- vinyl: C=Cc1ccc(CC)[nH]1, C=Cc1ccc(CC)[n-]1, 15.289
- propynyl: CC#Cc1ccc(CC)[nH]1, CC#Cc1ccc(CC)[n-]1, 15.293
- benzyl: CCc1ccc(Cc2ccccc2)[nH]1, CCc1ccc(Cc2ccccc2)[n-]1, 15.332
- cyclopropyl: CCc1ccc(C2CC2)[nH]1, CCc1ccc(C2CC2)[n-]1, 15.408
- H: CCc1ccc[nH]1, CCc1ccc[n-]1, 15.527